Proton affinities (computed, gas phase, 298.15 K, from a machine-learned potential, ±2 kJ/mol):

C=Cc1cnc(NC(C)=O)nc1:

ion formed: atom | proton affinity (kJ/mol)
C=Cc1cnc(NC(C)=[OH+])nc1: O | 937.2

C=Cc1cnc(O)nc1:

C=Cc1cnc(O)[nH+]c1: N | 906.9
C=Cc1cnc([OH2+])nc1: O | 740.5

C=Cc1cnc(OC(C)=O)nc1:

C=Cc1cnc(OC(C)=O)[nH+]c1: N | 920.9

C=Cc1cnc(SC)nc1:

C=Cc1cnc(SC)[nH+]c1: N | 921.7
C=Cc1cnc([SH+]C)nc1: S | 826.0

C=Cc1cnc([N+](=O)[O-])nc1:

C=Cc1cnc([N+](=O)[O-])[nH+]c1: N | 852.7

C=Cc1cncnc1:

C=Cc1cnc[nH+]c1: N | 899.3

C=Cc1ncc(Br)cn1:

C=Cc1ncc(Br)c[nH+]1: N | 894.3

C=Cc1ncc(C(C)C)cn1:

C=Cc1ncc(C(C)C)c[nH+]1: N | 933.4

C=Cc1ncc(C(F)(F)F)cn1:

C=Cc1ncc(C(F)(F)F)c[nH+]1: N | 878.8

C=Cc1ncc(C(N)=O)cn1:

C=Cc1ncc(C(N)=O)c[nH+]1: N | 906.7
C=Cc1ncc(C(N)=[OH+])cn1: O | 859.7

C=Cc1ncc(CN)cn1:

C=Cc1ncc(CN)c[nH+]1: N | 939.8
C=Cc1ncc(C[NH3+])cn1: N | 891.9

C=Cc1ncc(CO)cn1:

C=Cc1ncc(CO)c[nH+]1: N | 933.4
C=Cc1ncc(C[OH2+])cn1: O | 770.2